Tautomers, calculated (isolated molecules, 298.15 K, ±0.4 kcal/mol)

tautomer A      tautomer B      ΔH (A to B) (kcal/mol)  ΔG (A to B) (kcal/mol)
OC1=CC(O)CCN1O  O=C1CC(O)CCN1O  -21.4                   -21.3